Computed geometry (gas phase, Å, at the energy minimum)

30
C13H15NS
H 0.90 3.28 -2.56
H -2.50 -3.75 -1.95
H -1.10 -0.52 2.31
C 1.27 2.49 -0.61
C 1.90 1.16 -0.96
H -4.69 -3.38 1.50
H -0.83 -2.13 -1.20
C -3.82 -3.07 0.93
H -0.11 3.98 -1.29
S 0.65 -0.17 -0.95
C -1.82 -1.75 0.70
C -2.93 -2.15 1.45
C -2.62 -3.27 -0.98
H 1.04 4.05 0.78
H 3.88 1.64 -0.19
C 0.09 -0.07 0.69
C -0.91 -0.76 1.27
C 3.15 0.85 -0.17
N -3.68 -3.64 -0.27
H 2.71 -1.09 0.55
H -0.43 2.35 -1.90
H 2.17 1.19 -2.02
C 1.52 3.10 0.55
H 2.19 2.68 1.29
H 0.63 0.65 1.29
C 3.41 -0.27 0.50
C -1.67 -2.35 -0.55
H 4.36 -0.39 1.01
C 0.35 3.06 -1.64
H -3.11 -1.72 2.43

Structure: C=C[C@@H](S/C=C\c1ccncc1)C(=C)C

29
C12H13NO2S
S -0.42 -0.65 -0.70
H -4.92 0.15 -1.41
H 0.93 2.52 0.68
C -0.14 0.85 0.14
C 2.12 1.52 -0.80
C 4.37 2.24 -1.30
H -0.91 1.11 0.86
H 1.47 -0.04 -2.16
O -2.06 -0.41 2.30
C -1.21 -2.72 3.23
C 3.22 2.35 -0.53
C 3.47 0.58 -2.56
H -2.20 -2.13 -0.43
H -0.45 -2.03 3.56
H -4.19 -1.54 -1.61
C -1.88 -1.30 1.50
C -2.04 -1.15 0.01
C -3.14 -0.21 -0.35
H -2.12 -2.57 3.80
N 4.52 1.37 -2.30
H 3.17 3.08 0.27
C 2.27 0.62 -1.85
H -3.10 0.78 0.09
O -1.47 -2.53 1.83
C -4.14 -0.55 -1.17
C 0.93 1.65 0.04
H 5.22 2.87 -1.09
H -0.87 -3.75 3.32
H 3.59 -0.11 -3.38

Structure: C=C[C@@H](S/C=C\c1ccncc1)C(=O)OC

28
C11H13NOS2
H 0.96 3.32 -1.33
C 2.84 1.76 -2.24
C 0.08 4.08 1.23
H 0.19 4.91 0.53
C -1.86 -3.29 -0.63
H -2.30 -3.15 -1.61
H 3.59 1.05 -2.56
C -0.56 0.16 -0.15
S -0.72 1.73 -0.92
C -0.73 -2.46 1.29
H -1.81 -0.80 -1.54
C -0.78 -3.75 1.80
H 2.78 2.70 -2.77
C 2.01 1.46 -1.24
C -1.86 -4.54 -0.03
C 0.96 2.40 -0.75
H 0.03 0.14 0.75
H 2.09 0.51 -0.72
C -1.27 -2.21 0.03
S 1.41 2.91 0.97
O 1.14 1.76 1.86
H -2.31 -5.38 -0.54
H -0.27 -1.67 1.88
C -1.24 -0.89 -0.62
H -0.87 3.57 1.10
H 0.19 4.43 2.25
H -0.35 -3.96 2.77
N -1.33 -4.79 1.17

Structure: C=C[C@@H](S/C=C/c1ccncc1)[S@@](C)=O

28
C11H13NOS2
C 2.93 1.28 2.60
C 4.30 1.13 2.75
S -1.78 -1.48 -2.05
H 4.84 1.71 3.50
H -2.83 1.60 -3.53
C -3.31 0.75 -1.66
C 0.10 0.16 0.48
C -3.07 -2.29 -1.10
O -0.50 -2.04 -1.56
C -3.60 1.40 -2.79
C 2.26 0.53 1.64
H 2.57 -0.99 0.13
C 4.39 -0.42 1.10
S -1.64 0.33 0.42
H -3.02 -3.34 -1.36
H -1.18 0.78 -1.88
H 0.52 -0.48 -0.28
H -2.86 -2.14 -0.04
C 0.81 0.71 1.47
N 5.04 0.30 2.02
H 2.39 1.98 3.23
H -4.09 0.56 -0.93
C 3.02 -0.35 0.88
H -4.60 1.74 -3.00
H 5.00 -1.10 0.51
H 0.32 1.34 2.19
C -1.95 0.22 -1.35
H -4.05 -1.88 -1.38

Structure: C=C[C@@H](S/C=C/c1ccncc1)[S@](C)=O